Geometry (calculated, gas phase, Å, at the energy minimum)

C#C[C@]1(C(N)=O)CSC[C@H](C(=O)Nc2ncn[nH]2)[C@@H](F)[C@H]1NO, C12H15FN6O3S:

38
C12H15FN6O3S
C -0.6652 -0.2772 -2.2853
H -0.6028 1.5177 -4.1825
S -2.0415 -1.4716 -0.1170
O 2.2271 -1.3627 -2.9458
H -2.4142 2.9728 -1.7219
C 0.5444 2.7621 5.4810
C 0.0622 -0.3806 2.3250
H -1.0290 0.2419 4.7808
C -1.3527 0.9980 -2.0657
C -0.3874 -0.4865 -3.7972
C -0.4873 -2.0728 0.5804
C 0.4765 -0.9603 0.9680
C -1.5609 -1.4508 -1.8514
F 1.8388 0.8082 0.2205
H 1.2611 0.6191 -2.0093
H -0.1496 0.5187 -5.5334
C 0.6209 0.1549 -0.0755
H 0.8230 3.6038 6.0891
N -0.4151 1.0373 4.8251
O -0.7924 -0.9004 3.0212
H 2.2263 -1.4381 -1.0324
N -0.3355 0.6245 -4.5526
H 1.6956 -1.8975 -3.5473
H -0.7445 -2.6389 1.4709
C 0.4838 1.4082 3.9058
H -1.0594 -2.3813 -2.1033
C -1.9085 2.0538 -1.8917
C 0.7175 -0.2169 -1.5556
N -0.3884 1.9139 5.8623
H 1.4364 1.1452 2.1256
H -0.1634 0.8985 0.0504
N 0.7237 0.7454 2.7159
H 1.4712 -1.3968 1.1122
O -0.2011 -1.6044 -4.2479
H -2.4887 -1.4044 -2.4203
N 1.4848 -1.4461 -1.7244
H -0.0268 -2.7353 -0.1479
N 1.1210 2.4988 4.2743

Rotational constants (GHz): 0.519, 0.130, 0.127

C#C[C@]1(C(N)=O)CSC[C@@H](C(=O)Nc2ncn[nH]2)[C@H](F)[C@@H]1NO, C12H15FN6O3S:

38
C12H15FN6O3S
N -1.3767 -2.4229 -4.0876
C 0.8879 2.7776 0.5085
H -1.4099 2.8846 2.0128
H -1.3345 1.2954 2.7521
C -0.2055 -2.4078 -3.4397
O -2.1881 -1.4915 -1.7225
H 0.1030 4.3961 1.5002
H 1.1203 -2.2782 2.6676
N 0.4116 4.0465 0.6118
C -1.8387 -0.5411 0.7954
C -1.0325 -1.5476 -1.3324
C 0.1062 -3.1249 -5.3652
H -2.7403 -1.0260 0.4327
C 0.4480 1.8285 1.6531
N 0.7031 -0.4252 2.5662
H -1.7594 -0.6789 1.8695
H 2.1069 0.5287 1.3148
C -0.6321 -1.1536 0.0950
H 0.9232 -1.9917 -1.7925
N 0.7693 -2.8456 -4.2082
N -1.1901 -2.8897 -5.3494
H 0.5974 -3.5120 -6.2399
F 1.6944 -1.0660 -0.2915
H 0.5215 0.5028 -0.6828
C 0.6069 -0.2562 0.0873
H 1.9360 3.1986 4.7992
C 1.5112 2.8072 3.9072
C 1.0499 2.3602 2.8864
H 0.7979 4.7116 -0.0352
H -0.3617 -2.0779 0.6148
O 1.6654 -1.4916 2.5968
N -0.0261 -1.9937 -2.1331
C -1.0847 1.8587 1.8539
H -2.2690 -2.1384 -3.7214
S -2.0651 1.2270 0.4836
C 1.0238 0.4074 1.4065
O 1.5921 2.4144 -0.4076
H 0.9385 0.1154 3.3934

Rotational constants (GHz): 0.475, 0.137, 0.133